Effects of one substituent (calculated, isolated molecules, 298.15 K, ±2 kJ/mol)

**Bond dissociation enthalpy**

substituent: molecule | product | bond dissociation enthalpy (kJ/mol)
4-cyanophenyl: COP(=O)(OC)OCc1ccc(C#N)cc1 | COP(=O)(OC)O[CH]c1ccc(C#N)cc1 + [H] | 357
acetyl: COP(=O)(OC)OCC(C)=O | COP(=O)(OC)O[CH]C(C)=O + [H] | 377
carbamoyl: COP(=O)(OC)OCC(N)=O | COP(=O)(OC)O[CH]C(N)=O + [H] | 396
methoxymethyl: COCCOP(=O)(OC)OC | COC[CH]OP(=O)(OC)OC + [H] | 411
methoxy: COCOP(=O)(OC)OC | CO[CH]OP(=O)(OC)OC + [H] | 413

dimethylamino: CN(C)CCCCCS | CN(C)CCCC[CH]S + [H] | 388
acetyl: CC(=O)CCCCCS | CC(=O)CCCC[CH]S + [H] | 392
chloro: SCCCCCCl | S[CH]CCCCCl + [H] | 392
benzyl: SCCCCCCc1ccccc1 | S[CH]CCCCCc1ccccc1 + [H] | 393
acetoxy: CC(=O)OCCCCCS | CC(=O)OCCCC[CH]S + [H] | 397

**Hydration of the carbonyl group with O**

substituent: molecule | product | reaction enthalpy (kJ/mol)
aminomethyl: NCC(=O)CBr | NCC(O)(O)CBr | -45
H: O=CCBr | OC(O)CBr | -40
allyl: C=CCC(=O)CBr | C=CCC(O)(O)CBr | -40
benzyl: O=C(CBr)Cc1ccccc1 | OC(O)(CBr)Cc1ccccc1 | -36
2-hydroxyethyl: O=C(CBr)CCO | OCCC(O)(O)CBr | -34